Calculated positions (Å) and forces (eV/Å, ±0.009), distorted molecules. Atoms in the order of the SMILES, hydrogens last

## O=C(O)C[C@H]1CC[C@@H](C(F)F)C1

Energy above the relaxed shape: 10.55 eV

atom  x (Å)  y (Å)  z (Å)  Fx (eV/Å)  Fy (eV/Å)  Fz (eV/Å)
O1    1.21   -2.76  0.94   -3.54      0.38       5.64
C2    0.49   -2.15  2.01   15.58      -12.09     -3.59
O3    0.97   -2.07  3.21   2.52       -7.63      0.91
C4    -0.11  -1.15  1.72   -10.38     18.33      -5.15
C5    -0.49  -0.60  0.23   0.62       -2.97      1.70
C6    -1.53  0.50   0.17   9.40       3.09       -3.48
C7    -1.22  1.02   -1.33  -4.43      -5.82      -0.71
C8    0.25   0.81   -1.64  -2.69      -1.52      0.00
C9    0.73   2.17   -1.73  5.97       -0.58      1.14
F10   0.60   2.96   -0.63  -0.96      -0.25      0.94
F11   0.48   2.94   -2.73  -2.05      1.10       -2.68
C12   0.80   0.01   -0.29  -6.13      -2.47      -7.44
H13   1.55   -3.25  3.04   -1.61      4.50       0.97
H14   0.19   -0.15  2.35   -0.67      -2.59      -1.19
H15   -1.03  -1.41  2.09   -3.38      0.29       1.37
H16   -0.86  -1.58  -0.32  0.92       2.29       0.64
H17   -1.29  1.39   0.73   0.43       0.06       0.96
H18   -2.41  0.27   0.35   -8.61      -2.47      1.36
H19   -1.94  0.02   -2.03  1.95       3.06       1.68
H20   -1.74  1.94   -1.57  0.37       0.31       -0.18
H21   0.35   0.24   -2.70  0.31       1.34       2.70
H22   1.79   1.96   -1.81  1.18       0.67       0.16
H23   1.19   0.56   0.37   3.02       5.33       5.34
H24   1.45   -0.73  -0.49  2.20       -2.34      -1.10

## NC[C@H](N)C(=O)NCOc1ccccc1

Energy above the relaxed shape: 2.27 eV

atom  x (Å)  y (Å)  z (Å)  Fx (eV/Å)  Fy (eV/Å)  Fz (eV/Å)
N1    1.37   0.63   -1.73  -0.03      0.00       0.01
C2    0.36   0.57   -2.79  0.01       0.01       0.03
C3    -0.94  1.18   -2.26  -0.19      -0.04      -0.18
N4    -0.75  2.52   -1.69  -0.04      -0.02      0.05
C5    -1.53  0.21   -1.23  0.41       0.50       -1.00
O6    -1.70  -0.97  -1.50  0.06       0.07       0.09
N7    -1.82  0.77   -0.03  2.08       -0.19      -2.57
C8    -2.01  -0.11  0.98   -8.36      5.20       5.10
O9    -1.36  0.08   2.18   2.06       -1.12      -0.92
C10   -0.17  -0.58  2.05   1.27       0.00       1.23
C11   0.12   -1.50  1.05   0.10       -0.06      -0.01
C12   1.37   -2.13  1.05   0.04       0.03       0.01
C13   2.32   -1.84  2.02   -0.02      -0.01      0.00
C14   2.01   -0.91  3.02   0.04       0.05       0.08
C15   0.78   -0.28  3.03   0.16       -0.14      -0.06
H16   1.20   -0.08  -1.03  0.01       0.00       -0.02
H17   2.29   0.45   -2.10  0.02       -0.01      -0.01
H18   0.71   1.19   -3.62  0.00       -0.01      0.01
H19   0.15   -0.43  -3.16  0.00       -0.01      -0.01
H20   -1.67  1.22   -3.07  0.04       0.04       -0.04
H21   -0.89  3.22   -2.40  -0.01      -0.02      0.02
H22   0.21   2.58   -1.37  0.00       0.00       0.00
H23   -1.65  1.76   0.03   0.00       -0.02      0.32
H24   -2.47  -1.00  0.78   0.14       -2.50      -0.86
H25   -3.18  0.47   1.51   2.15       -1.68      -1.26
H26   -0.59  -1.74  0.28   0.09       -0.07      0.00
H27   1.59   -2.85  0.28   -0.01      0.00       0.00
H28   3.28   -2.33  2.01   -0.01      0.00       -0.01
H29   2.74   -0.68  3.78   -0.01      -0.01      -0.02
H30   0.53   0.44   3.80   -0.01      0.00       0.00